Computed vibrations (isolated molecules, harmonic):

C=C[C@@]([N+](=O)[O-])([C@@]1(C(N)=O)[C@H](SC)[C@@H]1S)S(=O)(=O)CS(N)(=O)=O, C9H15N3O7S4:

Frequencies (harmonic, cm-1): 24, 42, 55, 58, 70, 79, 84, 96, 107, 118, 136, 141, 149, 162, 178, 189, 197, 207, 221, 237, 240, 245, 262, 276, 286, 288, 302, 319, 333, 347, 365, 408, 424, 448, 492, 500, 524, 538, 546, 555, 572, 587, 606, 626, 632, 692, 704, 729, 731, 761, 787, 815, 828, 844, 858, 904, 918, 945, 958, 979, 989, 992, 1003, 1008, 1049, 1081, 1097, 1120, 1141, 1145, 1164, 1172, 1188, 1201, 1260, 1274, 1318, 1336, 1359, 1360, 1375, 1385, 1410, 1420, 1426, 1454, 1477, 1496, 1575, 1610, 1632, 1671, 1735, 2689, 3051, 3088, 3147, 3158, 3166, 3168, 3174, 3182, 3224, 3262, 3496, 3534, 3658, 3663
Zero-point energy: 701.6 kJ/mol
Entropy at 298.15 K (vibrations below 60 cm^-1 counted as 60): 714.2 J/(mol K)
Rotational constants (GHz): 0.341, 0.148, 0.146

C=C[C@@H](c1ccn[nH]1)[C@@H](O)P(C)C, C9H15N2OP:

Frequencies (harmonic, cm-1): 46, 62, 75, 92, 123, 166, 188, 210, 214, 235, 250, 263, 274, 277, 329, 354, 420, 475, 552, 594, 628, 651, 692, 700, 721, 727, 793, 816, 836, 889, 895, 910, 936, 947, 960, 966, 1021, 1028, 1042, 1055, 1064, 1130, 1162, 1209, 1239, 1259, 1283, 1314, 1321, 1326, 1333, 1352, 1362, 1383, 1448, 1464, 1464, 1467, 1482, 1489, 1498, 1604, 1695, 2995, 3014, 3030, 3034, 3100, 3118, 3128, 3139, 3143, 3164, 3237, 3253, 3273, 3662, 3834
Zero-point energy: 609.4 kJ/mol
Entropy at 298.15 K (vibrations below 60 cm^-1 counted as 60): 499.3 J/(mol K)
Rotational constants (GHz): 0.870, 0.624, 0.464

C=C[C@@H](c1ccn[nH]1)[C@H](O)P(C)C, C9H15N2OP:

Frequencies (harmonic, cm-1): 54, 65, 69, 97, 107, 142, 177, 190, 216, 228, 243, 256, 289, 305, 357, 399, 427, 439, 542, 559, 630, 682, 693, 716, 729, 790, 795, 818, 838, 880, 894, 911, 930, 941, 945, 973, 977, 1019, 1040, 1058, 1094, 1126, 1155, 1211, 1226, 1238, 1277, 1298, 1315, 1321, 1332, 1353, 1378, 1418, 1451, 1463, 1466, 1474, 1482, 1488, 1507, 1601, 1692, 3030, 3032, 3044, 3054, 3115, 3124, 3127, 3132, 3143, 3174, 3237, 3252, 3267, 3658, 3773
Zero-point energy: 609.8 kJ/mol
Entropy at 298.15 K (vibrations below 60 cm^-1 counted as 60): 501.4 J/(mol K)
Rotational constants (GHz): 0.836, 0.642, 0.441